Calculated reaction energies (isolated molecules, 298.15 K, ±0.8 kcal/mol)

reaction                                                                                                    type                                heat of reaction (kcal/mol)  ΔG (kcal/mol)
C[Si](C)(C)c1ccc2[nH]nnc2c1Cl + chlorine, ClCl = C[Si](C)(C)c1cc(Cl)c2[nH]nnc2c1Cl + hydrogen chloride, Cl  chlorination of the aromatic ring   -28.7                        -28.2
N#CC(O)C(O)CB(O)O + chlorine, ClCl = N#CC(O)(Cl)C(O)CB(O)O + hydrogen chloride, Cl                          chlorination of a saturated carbon  -26.2                        -25.4